Calculated bond strengths (gas phase, 298.15 K, ±0.02 eV)

**c1noc(NC2CC3CCSCC3C2)n1**

bond: radicals formed; bond dissociation enthalpy (eV)
C-H: [c]1noc(NC2CC3CCSCC3C2)n1 + hydrogen atom, [H]; 5.097
C-N: [c]1ncno1 + [NH]C1CC2CCSCC2C1; 5.008
C-H: [CH]1CSCC2CC(Nc3ncno3)CC12 + hydrogen atom, [H]; 4.278
C-H: [CH]1C(Nc2ncno2)CC2CCSCC12 + hydrogen atom, [H]; 4.277
C-H: [CH]1C(Nc2ncno2)CC2CSCCC12 + hydrogen atom, [H]; 4.250
C-H: c1noc(NC2C[C]3CCSCC3C2)n1 + hydrogen atom, [H]; 4.157
N-H: c1noc([N]C2CC3CCSCC3C2)n1 + hydrogen atom, [H]; 4.105
C-H: c1noc(NC2C[C]3CSCCC3C2)n1 + hydrogen atom, [H]; 4.097
C-H: [CH]1CC2CC(Nc3ncno3)CC2CS1 + hydrogen atom, [H]; 4.044
C-H: [CH]1SCCC2CC(Nc3ncno3)CC12 + hydrogen atom, [H]; 4.032
C-H: c1noc(N[C]2CC3CCSCC3C2)n1 + hydrogen atom, [H]; 4.029
C-N: [NH]c1ncno1 + [CH]1CC2CCSCC2C1; 3.451

**c1noc2c1CNCC2**

C-H: [c]1noc2c1CNCC2 + hydrogen atom, [H]; 5.038
N-H: c1noc2c1C[N]CC2 + hydrogen atom, [H]; 4.179
C-H: [CH]1Cc2oncc2CN1 + hydrogen atom, [H]; 4.016
C-H: [CH]1CNCc2cnoc21 + hydrogen atom, [H]; 3.788
C-H: [CH]1NCCc2oncc21 + hydrogen atom, [H]; 3.608

**c1nsc2c1CCNC2**

C-H: [c]1nsc2c1CCNC2 + hydrogen atom, [H]; 4.773
N-H: c1nsc2c1CC[N]C2 + hydrogen atom, [H]; 4.159
C-H: [CH]1Cc2cnsc2CN1 + hydrogen atom, [H]; 4.034
C-H: [CH]1CNCc2sncc21 + hydrogen atom, [H]; 3.847
C-H: [CH]1NCCc2cnsc21 + hydrogen atom, [H]; 3.383